Calculated heats of reaction (gas phase, 298.15 K, ±0.02 eV)

{"reaction": "C#CCC(=O)O + CN = C#CCC(=O)NC + O", "type": "reverse of the hydrolysis of the C(=O)-N bond", "reaction_enthalpy_ev": -0.428}
{"reaction": "C#C + CCC(=O)NC = C#CCC(=O)NC + C", "type": "reverse of the exchange of groups with methane", "reaction_enthalpy_ev": -0.332}
{"reaction": "C#C + CCNC(=O)CC = C#CCC(=O)NCC + C", "type": "reverse of the exchange of groups with methane", "reaction_enthalpy_ev": -0.328}
{"reaction": "C#CCC(=O)NCCCl + Cl = C#CCC(=O)NCC + ClCl", "type": "reverse of the chlorination of a saturated carbon", "reaction_enthalpy_ev": 1.257}
{"reaction": "C#CCC(=O)O + N#CCN = C#CCC(=O)NCC#N + O", "type": "reverse of the hydrolysis of the C(=O)-N bond", "reaction_enthalpy_ev": -0.276}
{"reaction": "C=CCC(=O)NCC#N = C#CCC(=O)NCC#N + [H][H]", "type": "reverse of the hydrogenation of the C#C bond to C=C", "reaction_enthalpy_ev": 1.748}
{"reaction": "C=CCNC(=O)CC=C = C#CCC(=O)NCC=C + [H][H]", "type": "reverse of the hydrogenation of the C#C bond to C=C", "reaction_enthalpy_ev": 1.728}
{"reaction": "C#CCC(=O)NCC(C)O = C#CCC(=O)NCC=C + O", "type": "reverse of the addition of water to the C=C bond", "reaction_enthalpy_ev": 0.616}
{"reaction": "C#C + CCCNC(=O)CC = C#CCC(=O)NCCC + C", "type": "reverse of the exchange of groups with methane", "reaction_enthalpy_ev": -0.329}
{"reaction": "C=CCC(=O)NCCC = C#CCC(=O)NCCC + [H][H]", "type": "reverse of the hydrogenation of the C#C bond to C=C", "reaction_enthalpy_ev": 1.721}
{"reaction": "C#CCC(=O)O + NCCN = C#CCC(=O)NCCN + O", "type": "reverse of the hydrolysis of the C(=O)-N bond", "reaction_enthalpy_ev": -0.455}
{"reaction": "C#CC(Cl)C(=O)NCCN + Cl = C#CCC(=O)NCCN + ClCl", "type": "reverse of the chlorination of a saturated carbon", "reaction_enthalpy_ev": 0.959}
{"reaction": "C=CCC(=O)NCCl = C#CCC(=O)NCCl + [H][H]", "type": "reverse of the hydrogenation of the C#C bond to C=C", "reaction_enthalpy_ev": 1.747}
{"reaction": "C#CC(Cl)C(=O)NCCl + Cl = C#CCC(=O)NCCl + ClCl", "type": "reverse of the chlorination of a saturated carbon", "reaction_enthalpy_ev": 0.946}
{"reaction": "C=CCC(=O)NCN = C#CCC(=O)NCN + [H][H]", "type": "reverse of the hydrogenation of the C#C bond to C=C", "reaction_enthalpy_ev": 1.729}
{"reaction": "C#CC(Cl)C(=O)NCN + Cl = C#CCC(=O)NCN + ClCl", "type": "reverse of the chlorination of a saturated carbon", "reaction_enthalpy_ev": 0.958}
{"reaction": "C#C + CCC(=O)NCS = C#CCC(=O)NCS + C", "type": "reverse of the exchange of groups with methane", "reaction_enthalpy_ev": -0.302}
{"reaction": "C#CCC(=O)O + NCS = C#CCC(=O)NCS + O", "type": "reverse of the hydrolysis of the C(=O)-N bond", "reaction_enthalpy_ev": -0.369}
{"reaction": "C#CCC(Cl)C(=O)NC + Cl = C#CCCC(=O)NC + ClCl", "type": "reverse of the chlorination of a saturated carbon", "reaction_enthalpy_ev": 1.252}
{"reaction": "C=CCCC(=O)NC = C#CCCC(=O)NC + [H][H]", "type": "reverse of the hydrogenation of the C#C bond to C=C", "reaction_enthalpy_ev": 1.741}
{"reaction": "C#CCCC + NCNC=O = C#CCCC(=O)NCN + C", "type": "reverse of the exchange of groups with methane", "reaction_enthalpy_ev": -0.365}
{"reaction": "C#CCCC(=O)O + NCN = C#CCCC(=O)NCN + O", "type": "reverse of the hydrolysis of the C(=O)-N bond", "reaction_enthalpy_ev": -0.264}
{"reaction": "C=CCNC(=O)CBr = C#CCNC(=O)CBr + [H][H]", "type": "reverse of the hydrogenation of the C#C bond to C=C", "reaction_enthalpy_ev": 1.840}
{"reaction": "C#CCN + O=C(O)CBr = C#CCNC(=O)CBr + O", "type": "reverse of the hydrolysis of the C(=O)-N bond", "reaction_enthalpy_ev": -0.364}